Computed conformers (isolated molecules, atoms numbered as in the SMILES, hydrogens last, ±0.1 kcal/mol):

O=C(NF)Nc1ccc(C(F)(F)F)cc1

{"conformer": "1", "shape": "O1-C2-N3-F4 159°; O1-C2-N5-C6 -1°; C2-N5-C6-C7 -178°; C8-C9-C10-F11 -32°", "delta_e_kcal_per_mol": 0.00}
{"conformer": "2", "shape": "O1-C2-N3-F4 142°; O1-C2-N5-C6 159°; C2-N5-C6-C7 159°; C8-C9-C10-F11 -147°", "delta_e_kcal_per_mol": 5.40}
{"conformer": "3", "shape": "O1-C2-N3-F4 18°; O1-C2-N5-C6 -176°; C2-N5-C6-C7 -41°; C8-C9-C10-F11 -84°", "delta_e_kcal_per_mol": 7.20}

O=C(NO)NC1CC1

{"conformer": "1", "shape": "O1-C2-N3-O4 -160°; C2-N3-O4-H10 -124°; O1-C2-N5-C6 7°; C2-N5-C6-C7 -77°", "delta_e_kcal_per_mol": 0.00}
{"conformer": "2", "shape": "O1-C2-N3-O4 -15°; C2-N3-O4-H10 7°; O1-C2-N5-C6 -168°; C2-N5-C6-C7 -152°; hydrogen bond O4-H···O1 1.92 Å", "delta_e_kcal_per_mol": 0.67}
{"conformer": "3", "shape": "O1-C2-N3-O4 -8°; C2-N3-O4-H10 0°; O1-C2-N5-C6 -8°; C2-N5-C6-C7 81°; hydrogen bond O4-H···O1 1.92 Å", "delta_e_kcal_per_mol": 1.79}
{"conformer": "4", "shape": "O1-C2-N3-O4 -160°; C2-N3-O4-H10 -125°; O1-C2-N5-C6 2°; C2-N5-C6-C7 -37°", "delta_e_kcal_per_mol": 2.34}
{"conformer": "5", "shape": "O1-C2-N3-O4 -7°; C2-N3-O4-H10 -1°; O1-C2-N5-C6 4°; C2-N5-C6-C7 -67°; hydrogen bond O4-H···O1 1.90 Å", "delta_e_kcal_per_mol": 2.48}

O=C(NO)NF

{"conformer": "1", "shape": "O1-C2-N3-O4 -158°; C2-N3-O4-H8 -120°; O1-C2-N5-F6 18°", "delta_e_kcal_per_mol": 0.00}
{"conformer": "2", "shape": "O1-C2-N3-O4 -146°; C2-N3-O4-H8 -103°; O1-C2-N5-F6 -145°", "delta_e_kcal_per_mol": 0.95}
{"conformer": "3", "shape": "O1-C2-N3-O4 6°; C2-N3-O4-H8 5°; O1-C2-N5-F6 7°; hydrogen bond O4-H···O1 2.00 Å", "delta_e_kcal_per_mol": 2.21}
{"conformer": "4", "shape": "O1-C2-N3-O4 -167°; C2-N3-O4-H8 66°; O1-C2-N5-F6 -20°", "delta_e_kcal_per_mol": 2.51}

O=C(NO)NOc1ccccc1

{"conformer": "1", "shape": "O1-C2-N3-O4 12°; C2-N3-O4-H14 -5°; O1-C2-N5-O6 -159°; C2-N5-O6-C7 -117°; N5-O6-C7-C8 -173°; hydrogen bond O4-H···O1 1.97 Å", "delta_e_kcal_per_mol": 0.00}
{"conformer": "2", "shape": "O1-C2-N3-O4 -16°; C2-N3-O4-H14 9°; O1-C2-N5-O6 -162°; C2-N5-O6-C7 -113°; N5-O6-C7-C8 -178°; hydrogen bond O4-H···O1 1.98 Å", "delta_e_kcal_per_mol": 0.66}
{"conformer": "3", "shape": "O1-C2-N3-O4 15°; C2-N3-O4-H14 -8°; O1-C2-N5-O6 162°; C2-N5-O6-C7 120°; N5-O6-C7-C8 177°; hydrogen bond O4-H···O1 1.98 Å", "delta_e_kcal_per_mol": 0.68}
{"conformer": "4", "shape": "O1-C2-N3-O4 -158°; C2-N3-O4-H14 -123°; O1-C2-N5-O6 22°; C2-N5-O6-C7 -101°; N5-O6-C7-C8 6°", "delta_e_kcal_per_mol": 1.78}
{"conformer": "5", "shape": "O1-C2-N3-O4 -145°; C2-N3-O4-H14 -110°; O1-C2-N5-O6 -144°; C2-N5-O6-C7 -128°; N5-O6-C7-C8 -175°", "delta_e_kcal_per_mol": 2.46}

O=C(NO)Nc1ccc(Cl)cc1

{"conformer": "1", "shape": "O1-C2-N3-O4 -160°; C2-N3-O4-H14 -127°; O1-C2-N5-C6 0°; C2-N5-C6-C7 -9°", "delta_e_kcal_per_mol": 0.00}
{"conformer": "2", "shape": "O1-C2-N3-O4 -5°; C2-N3-O4-H14 -3°; O1-C2-N5-C6 4°; C2-N5-C6-C7 6°; hydrogen bond O4-H···O1 1.92 Å", "delta_e_kcal_per_mol": 2.96}
{"conformer": "3", "shape": "O1-C2-N3-O4 -159°; C2-N3-O4-H14 69°; O1-C2-N5-C6 -2°; C2-N5-C6-C7 3°", "delta_e_kcal_per_mol": 3.01}
{"conformer": "4", "shape": "O1-C2-N3-O4 -13°; C2-N3-O4-H14 5°; O1-C2-N5-C6 176°; C2-N5-C6-C7 44°; hydrogen bond O4-H···O1 1.91 Å", "delta_e_kcal_per_mol": 3.66}
{"conformer": "5", "shape": "O1-C2-N3-O4 139°; C2-N3-O4-H14 114°; O1-C2-N5-C6 157°; C2-N5-C6-C7 151°", "delta_e_kcal_per_mol": 5.19}

O=C(NO)Nc1ccc([N+](=O)[O-])cc1

{"conformer": "1", "shape": "O1-C2-N3-O4 -161°; C2-N3-O4-H16 -127°; O1-C2-N5-C6 0°; C2-N5-C6-C7 173°; C8-C9-N10-O11 180°", "delta_e_kcal_per_mol": 0.00}
{"conformer": "2", "shape": "O1-C2-N3-O4 6°; C2-N3-O4-H16 3°; O1-C2-N5-C6 -5°; C2-N5-C6-C7 175°; C8-C9-N10-O11 179°; hydrogen bond O4-H···O1 1.93 Å", "delta_e_kcal_per_mol": 3.29}
{"conformer": "3", "shape": "O1-C2-N3-O4 12°; C2-N3-O4-H16 -4°; O1-C2-N5-C6 178°; C2-N5-C6-C7 -31°; C8-C9-N10-O11 3°; hydrogen bond O4-H···O1 1.92 Å", "delta_e_kcal_per_mol": 4.62}
{"conformer": "4", "shape": "O1-C2-N3-O4 139°; C2-N3-O4-H16 117°; O1-C2-N5-C6 155°; C2-N5-C6-C7 -24°; C8-C9-N10-O11 -177°", "delta_e_kcal_per_mol": 5.87}